# Electron affinities of radicals, calculated (gas phase, 298.15 K, machine-learned potential, ±0.02 eV)

radical: anion, electron affinity (eV)
COC1C[C]1S(C)(=O)=O: COC1C[C-]1S(C)(=O)=O, 2.487
[CH2]S(=O)(=O)C1CC1OC: [CH2-]S(=O)(=O)C1CC1OC, 2.297